# Tautomeric equilibria (computed, isolated molecules, 298.15 K, ±0.03 eV)

tautomer A: tautomer B, ΔH (A to B) (eV), ΔG (A to B) (eV)
COC(=O)C1=CC2=CC=CC(C(=O)OC)C2=N1: COC(=O)c1cc2cccc(C(=O)OC)c2[nH]1, -2.032, -1.996
COC(=O)c1cccc2c1=NC(C(=O)OC)C=2: COC(=O)c1cc2cccc(C(=O)OC)c2[nH]1, -1.841, -1.820
COC(=O)c1cccc2c1=NC(=C(O)OC)C=2: COC(=O)c1cc2cccc(C(=O)OC)c2[nH]1, -1.627, -1.633
C=C(O)C1C=CC=C2C=C(C(=O)OC)N=C21: COC(=O)c1cc2cccc(C(C)=O)c2[nH]1, -2.338, -2.346
C=C(O)c1cccc2c1=NC(=C(O)OC)C=2: COC(=O)c1cc2cccc(C(C)=O)c2[nH]1, -2.006, -2.032
C=C(O)c1cccc2c1=NC(C(=O)OC)C=2: COC(=O)c1cc2cccc(C(C)=O)c2[nH]1, -2.088, -2.095